**Bond dissociation enthalpies, calculated (gas phase, 298.15 K, ±0.5 kcal/mol)**

COc1ccc(C(O)C=CC(=O)F)cc1

{"bond": "C-F", "radicals_formed": "COc1ccc(C(O)C=C[C]=O)cc1 + [F]", "bond_dissociation_enthalpy_kcal_per_mol": 121.1}
{"bond": "C-H", "radicals_formed": "COc1ccc(C(O)C=[C]C(=O)F)cc1 + [H]", "bond_dissociation_enthalpy_kcal_per_mol": 113.8}
{"bond": "C-H", "radicals_formed": "COc1[c]cc(C(O)C=CC(=O)F)cc1 + [H]", "bond_dissociation_enthalpy_kcal_per_mol": 112.9}
{"bond": "C-H", "radicals_formed": "COc1c[c]c(C(O)C=CC(=O)F)cc1 + [H]", "bond_dissociation_enthalpy_kcal_per_mol": 112.7}
{"bond": "C-H", "radicals_formed": "COc1ccc(C(O)[C]=CC(=O)F)cc1 + [H]", "bond_dissociation_enthalpy_kcal_per_mol": 111.6}
{"bond": "C-C", "radicals_formed": "[CH]=CC(O)c1ccc(OC)cc1 + O=[C]F", "bond_dissociation_enthalpy_kcal_per_mol": 109.8}
{"bond": "O-H", "radicals_formed": "COc1ccc(C([O])C=CC(=O)F)cc1 + [H]", "bond_dissociation_enthalpy_kcal_per_mol": 106.9}
{"bond": "C-O", "radicals_formed": "C[O] + O=C(F)C=CC(O)c1cc[c]cc1", "bond_dissociation_enthalpy_kcal_per_mol": 102.4}
{"bond": "C-H", "radicals_formed": "[CH2]Oc1ccc(C(O)C=CC(=O)F)cc1 + [H]", "bond_dissociation_enthalpy_kcal_per_mol": 98.0}
{"bond": "C-C", "radicals_formed": "COc1ccc([CH]O)cc1 + [CH]=CC(=O)F", "bond_dissociation_enthalpy_kcal_per_mol": 89.2}
{"bond": "C-C", "radicals_formed": "COc1cc[c]cc1 + O=C(F)C=C[CH]O", "bond_dissociation_enthalpy_kcal_per_mol": 76.2}
{"bond": "C-O", "radicals_formed": "COc1ccc([CH]C=CC(=O)F)cc1 + [OH]", "bond_dissociation_enthalpy_kcal_per_mol": 74.0}
{"bond": "C-O", "radicals_formed": "[CH3] + [O]c1ccc(C(O)C=CC(=O)F)cc1", "bond_dissociation_enthalpy_kcal_per_mol": 66.2}
{"bond": "C-H", "radicals_formed": "COc1ccc([C](O)C=CC(=O)F)cc1 + [H]", "bond_dissociation_enthalpy_kcal_per_mol": 65.9}

O=C(O)C1=CCCC1

{"bond": "C-H", "radicals_formed": "O=C(O)C1=[C]CCC1 + [H]", "bond_dissociation_enthalpy_kcal_per_mol": 115.0}
{"bond": "O-H", "radicals_formed": "[O]C(=O)C1=CCCC1 + [H]", "bond_dissociation_enthalpy_kcal_per_mol": 109.4}
{"bond": "C-C", "radicals_formed": "O=[C]O + [C]1=CCCC1", "bond_dissociation_enthalpy_kcal_per_mol": 109.2}
{"bond": "C-O", "radicals_formed": "O=[C]C1=CCCC1 + [OH]", "bond_dissociation_enthalpy_kcal_per_mol": 108.7}
{"bond": "C-H", "radicals_formed": "O=C(O)C1=CC[CH]C1 + [H]", "bond_dissociation_enthalpy_kcal_per_mol": 96.8}
{"bond": "C-H", "radicals_formed": "O=C(O)C1=CCC[CH]1 + [H]", "bond_dissociation_enthalpy_kcal_per_mol": 86.3}
{"bond": "C-H", "radicals_formed": "O=C(O)C1=C[CH]CC1 + [H]", "bond_dissociation_enthalpy_kcal_per_mol": 80.8}